**Geometry of C[C@@H](C[P@@](C)c1csnn1)[C@H]1CCCC[C@@H](O)O1, C12H21N2O2PS, computed (isolated molecules, Å, at the energy minimum)**

Rotational constants (GHz): 0.620, 0.178, 0.164

39
C12H21N2O2PS
C -0.141 0.146 -2.679
C -0.212 0.462 -1.189
C -1.206 -0.446 -0.463
P -2.960 -0.147 -0.950
C -3.785 -1.153 0.346
C -3.152 1.503 -0.187
C -3.743 2.589 -0.783
S -3.679 3.894 0.280
N -2.880 2.992 1.465
N -2.682 1.786 1.076
C 1.175 0.390 -0.550
C 1.193 0.896 0.908
C 1.367 -0.177 1.984
C 2.788 -0.733 2.087
C 3.172 -1.718 0.991
C 2.981 -1.168 -0.401
O 3.466 -2.121 -1.301
O 1.613 -0.956 -0.681
H 0.558 0.816 -3.182
H -1.116 0.255 -3.152
H 0.198 -0.878 -2.830
H -0.536 1.502 -1.067
H -1.135 -0.315 0.618
H -0.978 -1.490 -0.690
H -4.861 -0.988 0.307
H -3.595 -2.206 0.139
H -3.415 -0.906 1.341
H -4.182 2.634 -1.765
H 1.842 1.023 -1.150
H 0.265 1.440 1.096
H 2.001 1.622 1.025
H 0.665 -0.997 1.822
H 1.106 0.277 2.941
H 3.493 0.105 2.092
H 2.905 -1.235 3.048
H 4.214 -2.020 1.102
H 2.558 -2.619 1.056
H 3.509 -0.211 -0.527
H 3.190 -1.849 -2.179